Bonds broken and formed, computed (isolated molecules, 298.15 K, bond dissociation enthalpies in kJ/mol, machine-learned potential, ±2 kJ/mol)

C=CC(N)C(=O)NCC#N + hydrogen, [H][H] -> C=CC(N)C=O + N#CCN; broken C-N in C=CC(N)C(=O)NCC#N 412.4, H-H in hydrogen, [H][H] 435.4; formed C-H in C=CC(N)C=O 372.5, N-H in N#CCN 429.6; ΔH 847.8 - 802.1 = 45.7 kJ/mol

C=CC(N)C(=O)NCC(C)(C)C + hydrogen fluoride, F -> CC(C)(C)CNC(=O)C(N)F + ethylene, C=C; broken C-C in C=CC(N)C(=O)NCC(C)(C)C 365.8, F-H in hydrogen fluoride, F 570.3; formed C-F in CC(C)(C)CNC(=O)C(N)F 434.6, C-H in ethylene, C=C 462.1; ΔH 936.1 - 896.7 = 39.4 kJ/mol

C=CC(N)C(=O)NCC(C)C + bromine, BrBr -> C=CC(N)C(=O)NCBr + CC(C)Br; broken C-C in C=CC(N)C(=O)NCC(C)C 342.6, Br-Br in bromine, BrBr 192.5; formed C-Br in C=CC(N)C(=O)NCBr 268.7, C-Br in CC(C)Br 297.8; ΔH 535.1 - 566.5 = -31.4 kJ/mol